Conformers of C#Cn1nccc1C(=O)NC[P@](C/C=N/O)C(=C)c1nnsn1 (calculated, gas phase, atoms numbered as in the SMILES, hydrogens last, machine-learned potential, ±0.1 kcal/mol)

conformer	shape	relative energy (kcal/mol)
1	C6-C7-C8-O9 -5°; C7-C8-N10-C11 173°; C8-N10-C11-P12 -95°; N10-C11-P12-C13 66°; C11-P12-C13-C14 -168°	0.00
2	C6-C7-C8-O9 13°; C7-C8-N10-C11 169°; C8-N10-C11-P12 -87°; N10-C11-P12-C13 -101°; C11-P12-C13-C14 76°; hydrogen bond N10-H···N15 2.19 Å	0.59
3	C6-C7-C8-O9 34°; C7-C8-N10-C11 175°; C8-N10-C11-P12 -124°; N10-C11-P12-C13 37°; C11-P12-C13-C14 68°; hydrogen bond N10-H···N20 2.03 Å	2.28
4	C6-C7-C8-O9 6°; C7-C8-N10-C11 -179°; C8-N10-C11-P12 92°; N10-C11-P12-C13 -88°; C11-P12-C13-C14 -166°	2.39
5	C6-C7-C8-O9 6°; C7-C8-N10-C11 -174°; C8-N10-C11-P12 64°; N10-C11-P12-C13 136°; C11-P12-C13-C14 70°	2.60